## Computed bond dissociation enthalpy by substituent (gas phase, 298.15 K, ±2 kJ/mol)

substituent	molecule	product	bond dissociation enthalpy (kJ/mol)
2-furyl	CN(Cc1ccc(F)cc1)C(=O)Cc1ccco1	CN(Cc1ccc(F)cc1)C(=O)[CH]c1ccco1 + [H]	339.8
methylthio	CSCC(=O)N(C)Cc1ccc(F)cc1	CS[CH]C(=O)N(C)Cc1ccc(F)cc1 + [H]	369.3
fluoro	CN(Cc1ccc(F)cc1)C(=O)CF	CN(Cc1ccc(F)cc1)C(=O)[CH]F + [H]	396.8
allyl	C=CCCC(=O)N(C)Cc1ccc(F)cc1	C=CC[CH]C(=O)N(C)Cc1ccc(F)cc1 + [H]	397.7
silyl	CN(Cc1ccc(F)cc1)C(=O)C[SiH3]	CN(Cc1ccc(F)cc1)C(=O)[CH][SiH3] + [H]	402.0
H	CC(=O)N(C)Cc1ccc(F)cc1	[CH2]C(=O)N(C)Cc1ccc(F)cc1 + [H]	414.2

substituent	molecule	product	bond dissociation enthalpy (kJ/mol)
tert-butyl	CC(C)c1cccc(C(C)(C)C)n1	CC(C)c1c[c]cc(C(C)(C)C)n1 + [H]	466.2
dimethylamino	CC(C)c1cccc(N(C)C)n1	CC(C)c1c[c]cc(N(C)C)n1 + [H]	466.6
isopropyl	CC(C)c1cccc(C(C)C)n1	CC(C)c1c[c]cc(C(C)C)n1 + [H]	466.7
ethyl	CCc1cccc(C(C)C)n1	CCc1c[c]cc(C(C)C)n1 + [H]	466.8
aminomethyl	CC(C)c1cccc(CN)n1	CC(C)c1c[c]cc(CN)n1 + [H]	466.9
cyclopropyl	CC(C)c1cccc(C2CC2)n1	CC(C)c1c[c]cc(C2CC2)n1 + [H]	467.2
benzyl	CC(C)c1cccc(Cc2ccccc2)n1	CC(C)c1c[c]cc(Cc2ccccc2)n1 + [H]	467.2
H	CC(C)c1ccccn1	CC(C)c1c[c]ccn1 + [H]	467.4
phenyl	CC(C)c1cccc(-c2ccccc2)n1	CC(C)c1c[c]cc(-c2ccccc2)n1 + [H]	467.6
vinyl	C=Cc1cccc(C(C)C)n1	C=Cc1c[c]cc(C(C)C)n1 + [H]	467.7
amino	CC(C)c1cccc(N)n1	CC(C)c1c[c]cc(N)n1 + [H]	467.9
methylthio	CSc1cccc(C(C)C)n1	CSc1c[c]cc(C(C)C)n1 + [H]	468.0
acetyl	CC(=O)c1cccc(C(C)C)n1	CC(=O)c1c[c]cc(C(C)C)n1 + [H]	468.1
mercapto	CC(C)c1cccc(S)n1	CC(C)c1c[c]cc(S)n1 + [H]	468.6
hydroxymethyl	CC(C)c1cccc(CO)n1	CC(C)c1c[c]cc(CO)n1 + [H]	468.8
ethynyl	C#Cc1cccc(C(C)C)n1	C#Cc1c[c]cc(C(C)C)n1 + [H]	468.9
formyl	CC(C)c1cccc(C=O)n1	CC(C)c1c[c]cc(C=O)n1 + [H]	468.9
carbamoyl	CC(C)c1cccc(C(N)=O)n1	CC(C)c1c[c]cc(C(N)=O)n1 + [H]	469.0
methoxy	COc1cccc(C(C)C)n1	COc1c[c]cc(C(C)C)n1 + [H]	469.1
methoxycarbonyl	COC(=O)c1cccc(C(C)C)n1	COC(=O)c1c[c]cc(C(C)C)n1 + [H]	469.2
bromo	CC(C)c1cccc(Br)n1	CC(C)c1c[c]cc(Br)n1 + [H]	469.2
acetamido	CC(=O)Nc1cccc(C(C)C)n1	CC(=O)Nc1c[c]cc(C(C)C)n1 + [H]	469.3
hydroxy	CC(C)c1cccc(O)n1	CC(C)c1c[c]cc(O)n1 + [H]	469.9
chloro	CC(C)c1cccc(Cl)n1	CC(C)c1c[c]cc(Cl)n1 + [H]	469.9
methylsulfonyl	CC(C)c1cccc(S(C)(=O)=O)n1	CC(C)c1c[c]cc(S(C)(=O)=O)n1 + [H]	469.9
acetoxy	CC(=O)Oc1cccc(C(C)C)n1	CC(=O)Oc1c[c]cc(C(C)C)n1 + [H]	470.3
trifluoromethyl	CC(C)c1cccc(C(F)(F)F)n1	CC(C)c1c[c]cc(C(F)(F)F)n1 + [H]	470.5
carboxy	CC(C)c1cccc(C(=O)O)n1	CC(C)c1c[c]cc(C(=O)O)n1 + [H]	470.7
cyano	CC(C)c1cccc(C#N)n1	CC(C)c1c[c]cc(C#N)n1 + [H]	471.2
fluoro	CC(C)c1cccc(F)n1	CC(C)c1c[c]cc(F)n1 + [H]	471.3
nitro	CC(C)c1cccc([N+](=O)[O-])n1	CC(C)c1c[c]cc([N+](=O)[O-])n1 + [H]	472.3

substituent	molecule	product	bond dissociation enthalpy (kJ/mol)
ethynyl	C#CCSC(=O)Cc1ccc(C)cc1	C#C[CH2] + Cc1ccc(CC(=O)[S])cc1	262.0
acetyl	CC(=O)CSC(=O)Cc1ccc(C)cc1	[CH2]C(C)=O + Cc1ccc(CC(=O)[S])cc1	291.7
methoxycarbonyl	COC(=O)CSC(=O)Cc1ccc(C)cc1	[CH2]C(=O)OC + Cc1ccc(CC(=O)[S])cc1	295.2
bromo	Cc1ccc(CC(=O)SCBr)cc1	Cc1ccc(CC(=O)[S])cc1 + [CH2]Br	305.5
H	CSC(=O)Cc1ccc(C)cc1	[CH3] + Cc1ccc(CC(=O)[S])cc1	318.6
aminomethyl	Cc1ccc(CC(=O)SCCN)cc1	Cc1ccc(CC(=O)[S])cc1 + [CH2]CN	325.4